Bonds broken and formed, calculated (isolated molecules, 298.15 K, bond dissociation enthalpies in kJ/mol, ±1.9 kJ/mol):

NCC1CCNC1 + O → OC1CCNC1 + CN
Broken: C-C in NCC1CCNC1 333, O-H in O 496
Formed: C-O in OC1CCNC1 397, C-H in CN 388
ΔH = 829 - 785 = 44 kJ/mol

C[SiH2][SiH3] + C → CC[SiH2][SiH3] + [H][H]
Broken: C-H in C[SiH2][SiH3] 420, C-H in C 438
Formed: C-C in CC[SiH2][SiH3] 359, H-H in [H][H] 435
ΔH = 858 - 794 = 64 kJ/mol

FC(F)(F)OC1C=C1 + CCl → C + FC(F)(F)OC1(Cl)C=C1
Broken: H-C in FC(F)(F)OC1C=C1 435, C-Cl in CCl 350
Formed: H-C in C 438, C-Cl in FC(F)(F)OC1(Cl)C=C1 361
ΔH = 785 - 799 = -14 kJ/mol